Conformers (computed, gas phase, atoms numbered as in the SMILES, hydrogens last, ±0.1 kcal/mol)

O=S(=O)(N/C=C/c1ccccc1F)[C@H]1CO[C@H]2CCCCC[C@H]2C1

{"conformer": "1", "shape": "O1-S2-N4-C5 178°; S2-N4-C5-C6 146°; C5-C6-C7-C8 -25°; O1-S2-C14-C15 -68°; S2 on C14 equatorial; C18 on C17 axial; C22 on C23 equatorial", "relative_energy_kcal_per_mol": 0.00}
{"conformer": "2", "shape": "O1-S2-N4-C5 -178°; S2-N4-C5-C6 138°; C5-C6-C7-C8 -20°; O1-S2-C14-C15 62°; S2 on C14 equatorial; C18 on C17 axial; C22 on C23 equatorial", "relative_energy_kcal_per_mol": 0.18}
{"conformer": "3", "shape": "O1-S2-N4-C5 -30°; S2-N4-C5-C6 -166°; C5-C6-C7-C8 17°; O1-S2-C14-C15 -67°; S2 on C14 equatorial; C18 on C17 axial; C22 on C23 equatorial", "relative_energy_kcal_per_mol": 0.19}
{"conformer": "4", "shape": "O1-S2-N4-C5 -46°; S2-N4-C5-C6 -152°; C5-C6-C7-C8 17°; O1-S2-C14-C15 176°; S2 on C14 equatorial; C18 on C17 axial; C22 on C23 equatorial", "relative_energy_kcal_per_mol": 0.21}
{"conformer": "5", "shape": "O1-S2-N4-C5 174°; S2-N4-C5-C6 156°; C5-C6-C7-C8 15°; O1-S2-C14-C15 -70°; S2 on C14 equatorial; C18 on C17 axial; C22 on C23 equatorial", "relative_energy_kcal_per_mol": 0.31}

COC(=O)c1cc(C(=O)O)on1

{"conformer": "1", "shape": "C1-O2-C3-O4 0°; O2-C3-C5-C6 -179°; C6-C7-C8-O9 -1°; C7-C8-O10-H17 -180°", "relative_energy_kcal_per_mol": 0.00}
{"conformer": "2", "shape": "C1-O2-C3-O4 0°; O2-C3-C5-C6 180°; C6-C7-C8-O9 180°; C7-C8-O10-H17 -180°", "relative_energy_kcal_per_mol": 0.21}
{"conformer": "3", "shape": "C1-O2-C3-O4 0°; O2-C3-C5-C6 -1°; C6-C7-C8-O9 0°; C7-C8-O10-H17 180°", "relative_energy_kcal_per_mol": 1.00}
{"conformer": "4", "shape": "C1-O2-C3-O4 0°; O2-C3-C5-C6 0°; C6-C7-C8-O9 -180°; C7-C8-O10-H17 180°", "relative_energy_kcal_per_mol": 1.37}
{"conformer": "5", "shape": "C1-O2-C3-O4 0°; O2-C3-C5-C6 179°; C6-C7-C8-O9 1°; C7-C8-O10-H17 0°", "relative_energy_kcal_per_mol": 2.03}

17
COC(=O)c1cc(C(=O)O)on1 conformer 1, 0.00 kcal/mol
C -1.047 -3.665 0.307
O -0.228 -2.487 0.329
C -0.867 -1.372 -0.004
O -2.032 -1.299 -0.302
C 0.013 -0.178 0.025
C -0.391 1.149 -0.259
C 0.756 1.852 -0.103
C 1.011 3.297 -0.254
O 0.154 4.077 -0.571
O 2.284 3.622 -0.001
O 1.769 1.033 0.245
N 1.291 -0.253 0.324
H -0.383 -4.479 0.570
H -1.467 -3.811 -0.684
H -1.852 -3.573 1.030
H -1.365 1.508 -0.531
H 2.352 4.577 -0.123

17
COC(=O)c1cc(C(=O)O)on1 conformer 2, 0.21 kcal/mol
C 1.862 0.872 -3.211
O 0.969 0.161 -2.341
C 0.915 0.643 -1.106
O 1.538 1.591 -0.699
C -0.016 -0.114 -0.233
C -0.270 0.164 1.132
C -1.171 -0.789 1.470
C -1.874 -1.104 2.728
O -2.658 -1.999 2.871
O -1.511 -0.245 3.696
O -1.444 -1.578 0.413
N -0.709 -1.145 -0.663
H 1.784 0.374 -4.170
H 2.877 0.819 -2.828
H 1.560 1.913 -3.288
H 0.150 0.941 1.742
H -2.001 -0.504 4.487

17
COC(=O)c1cc(C(=O)O)on1 conformer 3, 1.00 kcal/mol
C 0.716 -0.383 3.508
O 0.323 -0.123 2.153
C 1.030 -0.804 1.241
O 1.920 -1.566 1.491
C 0.542 -0.470 -0.123
C -0.507 0.407 -0.496
C -0.508 0.317 -1.847
C -1.366 0.987 -2.842
O -2.235 1.758 -2.534
O -1.064 0.638 -4.097
O 0.449 -0.534 -2.264
N 1.111 -1.029 -1.167
H 1.756 -0.107 3.655
H 0.589 -1.437 3.737
H 0.063 0.227 4.121
H -1.146 0.998 0.131
H -1.674 1.121 -4.670

17
COC(=O)c1cc(C(=O)O)on1 conformer 4, 1.37 kcal/mol
C -2.164 -1.932 -1.999
O -1.357 -1.153 -1.105
C -0.216 -0.706 -1.649
O 0.135 -0.913 -2.776
C 0.543 0.081 -0.643
C 0.199 0.364 0.703
C 1.248 1.107 1.133
C 1.562 1.742 2.426
O 2.550 2.381 2.657
O 0.581 1.504 3.315
O 2.148 1.265 0.146
N 1.698 0.614 -0.974
H -2.453 -1.334 -2.859
H -3.033 -2.225 -1.423
H -1.611 -2.803 -2.338
H -0.676 0.067 1.249
H 0.844 1.941 4.135

CSc1cccc(CCC2CCC2)c1

{"conformer": "1", "shape": "C1-S2-C3-C4 -2°; C6-C7-C8-C9 102°; C7-C8-C9-C10 -63°; C8-C9-C10-C11 -65°", "relative_energy_kcal_per_mol": 0.00}
{"conformer": "2", "shape": "C1-S2-C3-C4 131°; C6-C7-C8-C9 -79°; C7-C8-C9-C10 -63°; C8-C9-C10-C11 -65°", "relative_energy_kcal_per_mol": 0.62}
{"conformer": "3", "shape": "C1-S2-C3-C4 -124°; C6-C7-C8-C9 -73°; C7-C8-C9-C10 -62°; C8-C9-C10-C11 -67°", "relative_energy_kcal_per_mol": 0.83}
{"conformer": "4", "shape": "C1-S2-C3-C4 0°; C6-C7-C8-C9 76°; C7-C8-C9-C10 63°; C8-C9-C10-C11 171°", "relative_energy_kcal_per_mol": 0.86}
{"conformer": "5", "shape": "C1-S2-C3-C4 -73°; C6-C7-C8-C9 75°; C7-C8-C9-C10 64°; C8-C9-C10-C11 170°", "relative_energy_kcal_per_mol": 0.93}

C[Si](C)(COCC/N=C/c1ccnnc1)c1ccccc1

{"conformer": "1", "shape": "C1-Si2-C4-O5 179°; Si2-C4-O5-C6 -177°; C4-O5-C6-C7 72°; O5-C6-C7-N8 58°; C6-C7-N8-C9 -111°", "relative_energy_kcal_per_mol": 0.00}
{"conformer": "2", "shape": "C1-Si2-C4-O5 -65°; Si2-C4-O5-C6 93°; C4-O5-C6-C7 -154°; O5-C6-C7-N8 70°; C6-C7-N8-C9 -105°", "relative_energy_kcal_per_mol": 0.29}
{"conformer": "3", "shape": "C1-Si2-C4-O5 -44°; Si2-C4-O5-C6 -174°; C4-O5-C6-C7 84°; O5-C6-C7-N8 67°; C6-C7-N8-C9 -98°", "relative_energy_kcal_per_mol": 0.88}
{"conformer": "4", "shape": "C1-Si2-C4-O5 65°; Si2-C4-O5-C6 175°; C4-O5-C6-C7 -171°; O5-C6-C7-N8 67°; C6-C7-N8-C9 -100°", "relative_energy_kcal_per_mol": 2.31}
{"conformer": "5", "shape": "C1-Si2-C4-O5 60°; Si2-C4-O5-C6 171°; C4-O5-C6-C7 -170°; O5-C6-C7-N8 66°; C6-C7-N8-C9 -101°", "relative_energy_kcal_per_mol": 2.38}

C[Si](C)(COCC/N=C\c1ccnnc1)c1ccccc1

{"conformer": "1", "shape": "C1-Si2-C4-O5 -170°; Si2-C4-O5-C6 175°; C4-O5-C6-C7 -157°; O5-C6-C7-N8 71°; C6-C7-N8-C9 -108°", "relative_energy_kcal_per_mol": 0.00}
{"conformer": "2", "shape": "C1-Si2-C4-O5 -61°; Si2-C4-O5-C6 -176°; C4-O5-C6-C7 174°; O5-C6-C7-N8 -70°; C6-C7-N8-C9 105°", "relative_energy_kcal_per_mol": 0.68}
{"conformer": "3", "shape": "C1-Si2-C4-O5 -70°; Si2-C4-O5-C6 95°; C4-O5-C6-C7 -152°; O5-C6-C7-N8 74°; C6-C7-N8-C9 -110°", "relative_energy_kcal_per_mol": 2.03}

COCC(Br)COC

{"conformer": "1", "shape": "C1-O2-C3-C4 179°; O2-C3-C4-Br5 -66°; C3-C4-C6-O7 62°; C4-C6-O7-C8 -176°", "relative_energy_kcal_per_mol": 0.00}
{"conformer": "2", "shape": "C1-O2-C3-C4 178°; O2-C3-C4-Br5 -67°; C3-C4-C6-O7 -62°; C4-C6-O7-C8 -178°", "relative_energy_kcal_per_mol": 0.44}
{"conformer": "3", "shape": "C1-O2-C3-C4 179°; O2-C3-C4-Br5 -69°; C3-C4-C6-O7 -61°; C4-C6-O7-C8 -78°", "relative_energy_kcal_per_mol": 1.13}
{"conformer": "4", "shape": "C1-O2-C3-C4 -83°; O2-C3-C4-Br5 176°; C3-C4-C6-O7 -55°; C4-C6-O7-C8 -180°", "relative_energy_kcal_per_mol": 1.21}
{"conformer": "5", "shape": "C1-O2-C3-C4 -176°; O2-C3-C4-Br5 72°; C3-C4-C6-O7 -167°; C4-C6-O7-C8 -173°", "relative_energy_kcal_per_mol": 1.38}

19
COCC(Br)COC conformer 1, 0.00 kcal/mol
C 1.709 0.353 -2.254
O 0.540 0.494 -1.481
C 0.814 1.105 -0.246
C -0.469 1.264 0.533
Br -1.659 2.524 -0.358
C -1.222 -0.036 0.715
O -0.385 -0.892 1.462
C -0.961 -2.170 1.613
H 2.452 -0.263 -1.739
H 1.425 -0.129 -3.185
H 2.153 1.328 -2.475
H 1.488 0.476 0.348
H 1.286 2.083 -0.393
H -0.250 1.710 1.499
H -2.160 0.148 1.248
H -1.451 -0.470 -0.262
H -1.923 -2.110 2.130
H -0.274 -2.768 2.204
H -1.114 -2.647 0.641

19
COCC(Br)COC conformer 2, 0.44 kcal/mol
C 0.255 2.194 2.508
O -0.661 1.571 1.638
C -0.059 0.519 0.928
C -1.091 -0.135 0.046
Br -2.430 -1.045 1.128
C -0.490 -1.166 -0.886
O 0.414 -0.502 -1.740
C 0.980 -1.391 -2.677
H 1.105 2.608 1.958
H 0.630 1.487 3.254
H -0.274 2.998 3.011
H 0.369 -0.221 1.615
H 0.743 0.898 0.283
H -1.635 0.621 -0.514
H 0.024 -1.942 -0.306
H -1.285 -1.647 -1.464
H 1.659 -0.816 -3.299
H 0.208 -1.843 -3.306
H 1.536 -2.188 -2.176

19
COCC(Br)COC conformer 3, 1.13 kcal/mol
C -2.363 -1.707 -1.255
O -1.868 -0.461 -0.822
C -0.465 -0.455 -0.771
C 0.007 0.908 -0.338
Br -0.345 2.221 -1.735
C 1.503 0.941 -0.053
O 1.864 0.062 0.989
C 1.562 0.571 2.272
H -2.048 -2.513 -0.585
H -2.018 -1.937 -2.267
H -3.447 -1.642 -1.252
H -0.035 -0.706 -1.748
H -0.102 -1.188 -0.039
H -0.577 1.248 0.513
H 2.045 0.614 -0.940
H 1.807 1.965 0.179
H 1.961 -0.135 2.994
H 0.486 0.670 2.434
H 2.033 1.546 2.424

19
COCC(Br)COC conformer 4, 1.21 kcal/mol
C -1.206 -2.569 0.185
O -1.345 -1.173 0.345
C -1.082 -0.453 -0.841
C 0.413 -0.223 -1.013
Br 0.689 0.665 -2.727
C 1.017 0.589 0.108
O 0.325 1.803 0.230
C 0.856 2.599 1.264
H -0.190 -2.853 -0.103
H -1.437 -3.024 1.143
H -1.901 -2.946 -0.571
H -1.479 -0.979 -1.713
H -1.579 0.509 -0.749
H 0.950 -1.164 -1.101
H 0.924 0.004 1.031
H 2.080 0.766 -0.089
H 0.778 2.092 2.231
H 0.280 3.518 1.293
H 1.907 2.837 1.075